**Conformers, calculated (gas phase, atoms numbered as in the SMILES, hydrogens last, ±0.1 kcal/mol)**

CC(=O)CC1=C[C@@H](CC(C)=O)C1

conformer: shape | energy above the lowest (kcal/mol)
1: C1-C2-C4-C5 82°; C2-C4-C5-C6 -114°; C6-C7-C8-C9 -70°; C7-C8-C9-C10 178° | 0.00
2: C1-C2-C4-C5 -173°; C2-C4-C5-C6 -112°; C6-C7-C8-C9 170°; C7-C8-C9-C10 -172° | 0.12
3: C1-C2-C4-C5 -176°; C2-C4-C5-C6 -114°; C6-C7-C8-C9 171°; C7-C8-C9-C10 -173° | 0.14
4: C1-C2-C4-C5 53°; C2-C4-C5-C6 -122°; C6-C7-C8-C9 44°; C7-C8-C9-C10 -98° | 0.21
5: C1-C2-C4-C5 -61°; C2-C4-C5-C6 120°; C6-C7-C8-C9 171°; C7-C8-C9-C10 -178° | 0.41

CCc1cnccc1Cc1ccccc1

1: C1-C2-C3-C4 -79°; C7-C8-C9-C10 111°; C8-C9-C10-C11 134° | 0.00
2: C1-C2-C3-C4 -92°; C7-C8-C9-C10 -105°; C8-C9-C10-C11 40° | 0.39
3: C1-C2-C3-C4 90°; C7-C8-C9-C10 -3°; C8-C9-C10-C11 89° | 0.93
4: C1-C2-C3-C4 1°; C7-C8-C9-C10 109°; C8-C9-C10-C11 -42° | 0.97
5: C1-C2-C3-C4 98°; C7-C8-C9-C10 66°; C8-C9-C10-C11 60° | 1.29

C/C(N)=C\Cc1ccccc1

1: C1-C2-N3-H15 40°; C2-C4-C5-C6 106°; C4-C5-C6-C7 -42° | 0.00
2: C1-C2-N3-H15 -41°; C2-C4-C5-C6 114°; C4-C5-C6-C7 136° | 0.02
3: C1-C2-N3-H15 -38°; C2-C4-C5-C6 -75°; C4-C5-C6-C7 -41° | 0.87
4: C1-C2-N3-H15 -40°; C2-C4-C5-C6 -89°; C4-C5-C6-C7 -58° | 1.05

CC(=O)N[C@@H]1CCC=C[C@@H]1P(C)C

1: C1-C2-N4-C5 -178°; C2-N4-C5-C6 -94°; C9-C10-P11-C12 77° | 0.00
2: C1-C2-N4-C5 176°; C2-N4-C5-C6 -78°; C9-C10-P11-C12 69° | 0.49
3: C1-C2-N4-C5 -174°; C2-N4-C5-C6 -148°; C9-C10-P11-C12 79° | 1.38
4: C1-C2-N4-C5 175°; C2-N4-C5-C6 -81°; C9-C10-P11-C12 -37° | 2.15
5: C1-C2-N4-C5 179°; C2-N4-C5-C6 -84°; C9-C10-P11-C12 -36° | 2.16

O=C(O[C@@H]1CCCO1)[C@H]1CCCNC1

1: O1-C2-O3-C4 6°; C2-O3-C4-C5 -162°; O1-C2-C9-C10 -106°; C2 on C9 equatorial | 0.00
2: O1-C2-O3-C4 4°; C2-O3-C4-C5 -85°; O1-C2-C9-C10 -112°; C2 on C9 equatorial | 0.13
3: O1-C2-O3-C4 1°; C2-O3-C4-C5 -85°; O1-C2-C9-C10 -49°; C2 on C9 equatorial | 0.56
4: O1-C2-O3-C4 1°; C2-O3-C4-C5 -83°; O1-C2-C9-C10 115°; C2 on C9 equatorial | 0.89
5: O1-C2-O3-C4 4°; C2-O3-C4-C5 -162°; O1-C2-C9-C10 102°; C2 on C9 equatorial | 1.12

CO[C@@H]1CC[C@@H]2CC[C@@H](F)[C@H]2C1

1: C1-O2-C3-C4 -71°; O2 on C3 axial; C7 on C6 equatorial; C9 on C11 equatorial | 0.00
2: C1-O2-C3-C4 -162°; O2 on C3 axial; C7 on C6 equatorial; C9 on C11 equatorial | 0.13
3: C1-O2-C3-C4 -171° | 5.89
4: C1-O2-C3-C4 -79° | 6.07